Conformers, calculated (gas phase, atoms numbered as in the SMILES, hydrogens last, machine-learned potential, ±0.1 kcal/mol)

**CC(C)c1cnc(CN/C=C(\C=N/O)c2cocn2)c(F)n1**

| conformer | shape | relative energy (kcal/mol) |
| --- | --- | --- |
| 1 | C1-C2-C4-C5 -111°; N6-C7-C8-N9 87°; C7-C8-N9-C10 81°; C8-N9-C10-C11 -162°; C10-C11-C12-N13 42°; hydrogen bond N9-H···O14 1.95 Å | 0.00 |
| 2 | C1-C2-C4-C5 -63°; N6-C7-C8-N9 -102°; C7-C8-N9-C10 67°; C8-N9-C10-C11 -156°; C10-C11-C12-N13 38°; hydrogen bond N9-H···O14 1.95 Å | 1.55 |
| 3 | C1-C2-C4-C5 120°; N6-C7-C8-N9 23°; C7-C8-N9-C10 179°; C8-N9-C10-C11 164°; C10-C11-C12-N13 -37°; hydrogen bond N9-H···O14 1.94 Å | 2.01 |
| 4 | C1-C2-C4-C5 118°; N6-C7-C8-N9 67°; C7-C8-N9-C10 162°; C8-N9-C10-C11 168°; C10-C11-C12-N13 -42°; hydrogen bond N9-H···O14 1.88 Å | 2.37 |
| 5 | C1-C2-C4-C5 118°; N6-C7-C8-N9 -9°; C7-C8-N9-C10 171°; C8-N9-C10-C11 -173°; C10-C11-C12-N13 139° | 2.38 |

**CC(C)c1cnc(COc2cnc3c(n2)NCC3)s1**

| conformer | shape | relative energy (kcal/mol) |
| --- | --- | --- |
| 1 | C1-C2-C4-C5 113°; N6-C7-C8-O9 109°; C7-C8-O9-C10 85°; C8-O9-C10-C11 179° | 0.00 |
| 2 | C1-C2-C4-C5 122°; N6-C7-C8-O9 -157°; C7-C8-O9-C10 75°; C8-O9-C10-C11 -177° | 0.18 |
| 3 | C1-C2-C4-C5 -117°; N6-C7-C8-O9 157°; C7-C8-O9-C10 -73°; C8-O9-C10-C11 177° | 0.28 |
| 4 | C1-C2-C4-C5 115°; N6-C7-C8-O9 -160°; C7-C8-O9-C10 -173°; C8-O9-C10-C11 176° | 0.59 |
| 5 | C1-C2-C4-C5 116°; N6-C7-C8-O9 165°; C7-C8-O9-C10 176°; C8-O9-C10-C11 -180° | 0.64 |

**CC(C)c1cnc(Cc2c(C(F)(F)F)cncc2S(C)(=O)=O)cn1**

| conformer | shape | relative energy (kcal/mol) |
| --- | --- | --- |
| 1 | C1-C2-C4-C5 -118°; N6-C7-C8-C9 -46°; C7-C8-C9-C10 -68°; C9-C10-C11-F12 -45°; C17-C18-S19-C20 104° | 0.00 |
| 2 | C1-C2-C4-C5 52°; N6-C7-C8-C9 40°; C7-C8-C9-C10 -108°; C9-C10-C11-F12 177°; C17-C18-S19-C20 91° | 0.42 |
| 3 | C1-C2-C4-C5 -66°; N6-C7-C8-C9 47°; C7-C8-C9-C10 67°; C9-C10-C11-F12 44°; C17-C18-S19-C20 -104° | 1.01 |
| 4 | C1-C2-C4-C5 120°; N6-C7-C8-C9 -160°; C7-C8-C9-C10 86°; C9-C10-C11-F12 65°; C17-C18-S19-C20 102° | 1.61 |
| 5 | C1-C2-C4-C5 -121°; N6-C7-C8-C9 -18°; C7-C8-C9-C10 94°; C9-C10-C11-F12 65°; C17-C18-S19-C20 -4° | 2.83 |

**CC(C)c1cnc(/N=N/[C@@H]2C[C@@H]3NC[C@H](Cl)[C@@]3(CCO)CN2)cn1**

| conformer | shape | relative energy (kcal/mol) |
| --- | --- | --- |
| 1 | C1-C2-C4-C5 120°; N6-C7-N8-N9 -154°; N8-N9-C10-C11 -89°; C15-C17-C18-C19 -53°; C17-C18-C19-O20 -72°; N9 on C10 equatorial; N13 on C12 equatorial; C15 on C17 equatorial; C18 on C17 axial; hydrogen bond O20-H···N13 1.89 Å | 0.00 |
| 2 | C1-C2-C4-C5 116°; N6-C7-N8-N9 -29°; N8-N9-C10-C11 -95°; C15-C17-C18-C19 -53°; C17-C18-C19-O20 -72°; N9 on C10 equatorial; N13 on C12 equatorial; C15 on C17 equatorial; C18 on C17 axial; hydrogen bond O20-H···N13 1.89 Å | 0.95 |
| 3 | C1-C2-C4-C5 -121°; N6-C7-N8-N9 151°; N8-N9-C10-C11 -163°; C15-C17-C18-C19 -53°; C17-C18-C19-O20 -76°; N9 on C10 equatorial; N13 on C12 equatorial; C15 on C17 equatorial; C18 on C17 axial; hydrogen bond N13-H···O20 2.04 Å | 3.59 |
| 4 | C1-C2-C4-C5 116°; N6-C7-N8-N9 163°; N8-N9-C10-C11 145°; C15-C17-C18-C19 -51°; C17-C18-C19-O20 -72°; hydrogen bond O20-H···N13 1.88 Å | 3.69 |
| 5 | C1-C2-C4-C5 19°; N6-C7-N8-N9 -22°; N8-N9-C10-C11 110°; C15-C17-C18-C19 93°; C17-C18-C19-O20 84°; N9 on C10 equatorial; N13 on C12 equatorial; C15 on C17 equatorial; C18 on C17 axial; hydrogen bond N22-H···O20 2.19 Å | 4.61 |

**CC(C)c1cnc(/N=N/[C@@H]2C[C@H]3NC[C@@H](Cl)[C@@]3(CCO)CN2)cn1**

| conformer | shape | relative energy (kcal/mol) |
| --- | --- | --- |
| 1 | C1-C2-C4-C5 -118°; N6-C7-N8-N9 6°; N8-N9-C10-C11 -117°; C15-C17-C18-C19 -178°; C17-C18-C19-O20 74°; hydrogen bond O20-H···N9 2.09 Å | 0.00 |
| 2 | C1-C2-C4-C5 -121°; N6-C7-N8-N9 154°; N8-N9-C10-C11 -106°; C15-C17-C18-C19 -46°; C17-C18-C19-O20 -65°; N9 on C10 equatorial; N13 on C12 axial; C15 on C17 equatorial; C18 on C17 axial | 0.92 |
| 3 | C1-C2-C4-C5 124°; N6-C7-N8-N9 -156°; N8-N9-C10-C11 103°; C15-C17-C18-C19 -61°; C17-C18-C19-O20 67°; N9 on C10 equatorial; N13 on C12 axial; C15 on C17 equatorial; C18 on C17 axial | 1.34 |
| 4 | C1-C2-C4-C5 115°; N6-C7-N8-N9 150°; N8-N9-C10-C11 100°; C15-C17-C18-C19 60°; C17-C18-C19-O20 174°; N9 on C10 equatorial; N13 on C12 axial; C15 on C17 equatorial; C18 on C17 axial | 1.62 |
| 5 | C1-C2-C4-C5 122°; N6-C7-N8-N9 162°; N8-N9-C10-C11 -104°; C15-C17-C18-C19 69°; C17-C18-C19-O20 173° | 1.87 |

**CC(C)c1cnc(/N=N/[C@@H]2C[C@H]3NC[C@H](Cl)[C@@]3(CCO)CN2)cn1**

| conformer | shape | relative energy (kcal/mol) |
| --- | --- | --- |
| 1 | C1-C2-C4-C5 -118°; N6-C7-N8-N9 156°; N8-N9-C10-C11 132°; C15-C17-C18-C19 83°; C17-C18-C19-O20 80° | 0.00 |
| 2 | C1-C2-C4-C5 -117°; N6-C7-N8-N9 -25°; N8-N9-C10-C11 -105°; C15-C17-C18-C19 -56°; C17-C18-C19-O20 -175° | 0.68 |
| 3 | C1-C2-C4-C5 62°; N6-C7-N8-N9 -154°; N8-N9-C10-C11 -106°; C15-C17-C18-C19 -56°; C17-C18-C19-O20 -175° | 1.16 |
| 4 | C1-C2-C4-C5 -120°; N6-C7-N8-N9 31°; N8-N9-C10-C11 -113°; C15-C17-C18-C19 90°; C17-C18-C19-O20 81°; N9 on C10 axial; N13 on C12 equatorial; C15 on C17 axial; C18 on C17 equatorial | 2.02 |
| 5 | C1-C2-C4-C5 114°; N6-C7-N8-N9 148°; N8-N9-C10-C11 -126°; C15-C17-C18-C19 -176°; C17-C18-C19-O20 -76°; hydrogen bond N22-H···O20 2.10 Å | 2.59 |